One bond to hydrogen stretched or pressed, calculated positions (bohr) and forces (hartree/bohr, ±0.00018). Atoms in the order of the SMILES, hydrogens last

molecule	bond	relaxed length (bohr)	length (bohr)	force on H, away from its neighbour (hartree/bohr)	energy above the relaxed shape (hartree)
CC/C=C\C(N)=O	N6–H15	1.896	2.467	-0.1133	0.0438

CC/C=C\C(N)=O

Positions:
C1 0.346 -0.047 4.389
C2 1.648 1.120 2.088
C3 -0.254 2.106 0.243
C4 -1.145 0.953 -1.824
C5 -0.364 -1.595 -2.697
N6 -1.081 -2.137 -5.120
O7 0.753 -3.134 -1.399
H8 -0.934 1.296 5.287
H9 -0.741 -1.697 3.817
H10 1.737 -0.636 5.786
H11 2.835 2.691 2.698
H12 2.837 -0.294 1.198
H13 -1.029 3.958 0.663
H14 -2.537 1.922 -2.969
H15 -0.210 -4.226 -6.102
H16 -1.659 -0.764 -6.287

Forces:
C1 -0.0006 0.0002 0.0001
C2 -0.0002 -0.0002 0.0002
C3 0.0006 -0.0002 0.0007
C4 -0.0020 0.0009 -0.0021
C5 0.0044 -0.0088 -0.0038
N6 0.0337 -0.0880 -0.0383
O7 0.0005 0.0005 0.0024
H8 0.0003 -0.0002 -0.0002
H9 0.0001 0.0001 -0.0001
H10 0.0000 0.0000 -0.0001
H11 0.0001 0.0003 0.0001
H12 0.0002 -0.0002 -0.0002
H13 -0.0001 -0.0001 -0.0002
H14 -0.0001 0.0003 0.0001
H15 -0.0380 0.0963 0.0461
H16 0.0009 -0.0007 -0.0048